Acidities of C=Cc1ccc2c(Cl)c[nH]c2c1, calculated (isolated molecules, 298.15 K, ±0.02 eV)

ion formed: atom, deprotonation enthalpy (eV)
C=Cc1ccc2c(Cl)c[n-]c2c1: N, 14.694